**Isomers of C9H17NO, calculated (gas phase, 298.15 K, machine-learned potential, ±2 kJ/mol)**

isomer,relative enthalpy (kJ/mol)
CCC/N=C(\CC1CC1)OC,168
C=CCC/N=C(\CCC)OC,142
CC(=O)C/N=C/CC(C)(C)C,67
CC(=O)NC[C@H](C)CC1CC1,60
CC(=O)NC/C=C/CC(C)C,28
CC(C)(C)C/C=C/CC(N)=O,0